Geometry of O=C(O)c1nccc(/C=N/C2CCCC2)n1, C11H13N3O2, calculated (gas phase, Å, at the energy minimum)

29
C11H13N3O2
H -1.81 -3.48 1.21
O 3.17 3.80 2.65
H -1.04 -2.26 -2.41
H 0.98 -2.77 -1.24
H -1.34 -3.97 -2.16
C -1.76 -2.52 0.69
H -0.61 1.36 -1.32
C 1.66 3.38 0.85
C -0.29 -2.19 0.45
C 0.04 1.96 -0.71
C 0.71 1.39 0.37
H 1.14 -0.37 1.59
H -2.26 -1.78 1.31
C 2.57 4.23 1.71
H -2.78 -1.69 -1.03
H 0.21 -4.10 -0.36
H -3.16 -3.38 -0.75
N 1.53 2.10 1.16
C 0.25 3.30 -0.93
C -2.36 -2.64 -0.72
H -0.23 3.83 -1.75
N 1.07 4.03 -0.16
H 2.07 5.58 0.54
O 2.64 5.50 1.31
C 0.57 -0.04 0.72
C 0.06 -3.08 -0.74
C -1.18 -3.02 -1.65
N -0.19 -0.80 0.04
H 0.34 -2.39 1.33

Rotational constants (GHz): 1.614, 0.203, 0.189